Tautomers, calculated (isolated molecules, 298.15 K, machine-learned potential, ±0.4 kcal/mol)

tautomer A: tautomer B | ΔH (A to B) (kcal/mol) | ΔG (A to B) (kcal/mol)
- [O-][N+]#CO: O=C=[NH+][O-] | 4.2 | 4.0
- C=CCN(C)C(=O)CN: C=CCN(C)C(O)C=N | 21.0 | 22.2
- C=CCN(C)C(=O)CN: C=CCN(C)C(O)=CN | 23.3 | 23.7